Isomers of C14H24N6OS (computed, gas phase, 298.15 K, ±0.9 kcal/mol)

| isomer | ΔH relative to the lowest isomer listed (kcal/mol) |
| --- | --- |
| CC(C)(C)c1ncnc(CO[C@H]2N[C@H]3N[C@@H](N)C[C@H]3CS2)n1 | 0.0 |
| C[C@]1(O)CCC[C@H](/C(=N\c2n[nH]c3c2CNCN3)SCN)C1 | 11.7 |
| c1nc(CN[C@H]2CC[C@H]2O[C@H]2CCS[C@@H]3NCNC[C@H]32)n[nH]1 | 35.9 |